## Enthalpies of isomers (computed, gas phase, 298.15 K, ±0.2 kcal/mol)

### C11H10O

| isomer | enthalpy above the lowest of these (kcal/mol) |
| --- | --- |
| CC#C/C=C/C=C\c1ccco1 | 2.0 |
| CC#C/C=C\C=C/c1ccco1 | 1.8 |
| CC#C/C=C/C=C/c1ccco1 | 0.2 |
| CC#C/C=C\C=C\c1ccco1 | 0.0 |

### C7H10O2

| isomer | enthalpy above the lowest of these (kcal/mol) |
| --- | --- |
| C#C[C@H](O)/C=C\COC | 1.5 |
| C#C[C@H](O)/C=C/COC | 0.0 |